Isomers (computed, gas phase, 298.15 K):

C9H13NO (±0.2 kcal/mol)

{"isomer": "C#CC[C@@H](C=C)O/C=C/CN", "relative_enthalpy_kcal_per_mol": 0.0}
{"isomer": "C#CC[C@@H](C=C)O/C=C\\CN", "relative_enthalpy_kcal_per_mol": 0.0}

C4H4N4O2S (±0.2 kcal/mol)

{"isomer": "O=CN(/C=N/O)c1ncns1", "relative_enthalpy_kcal_per_mol": 0.0}
{"isomer": "O=CN(/C=N\\O)c1ncns1", "relative_enthalpy_kcal_per_mol": 1.0}

C7H11F3N2O (±0.6 kcal/mol)

{"isomer": "O=C[C@@H]1CNC[C@@H](NC(F)(F)F)C1", "relative_enthalpy_kcal_per_mol": 0.0}
{"isomer": "N[C@@]12CC[C@@H]1C[C@H](OC(F)(F)F)N2", "relative_enthalpy_kcal_per_mol": 2.3}
{"isomer": "O/N=C/[C@@H]1CNC[C@H](C(F)(F)F)C1", "relative_enthalpy_kcal_per_mol": 27.5}

C5H7NO3 (±0.19 kcal/mol)

{"isomer": "CO[C@@H]1C(=O)N[C@@H]1C=O", "relative_enthalpy_kcal_per_mol": 0.0}
{"isomer": "CO[C@@H]1C(=O)N[C@H]1C=O", "relative_enthalpy_kcal_per_mol": 0.1}